Relaxed molecules, computed positions (Å). Atoms in no particular order

atom,x (Å),y (Å),z (Å)
C1,0.632,1.263,-1.128
C2,-0.648,3.471,-0.846
H3,-2.201,-1.276,-0.692
H4,1.053,1.577,-2.089
H5,1.432,-0.716,-1.411
H6,-0.065,3.907,-1.657
H7,-0.493,-0.080,0.843
H8,2.190,-1.503,0.701
O9,-1.750,1.367,-0.994
H10,1.939,0.155,1.248
O11,0.162,-3.145,0.427
C12,-0.699,1.973,-0.986
H13,0.953,-2.241,2.563
H14,-0.285,-0.557,-1.738
C15,1.482,-0.835,1.203
C16,0.510,-0.250,-1.058
H17,-1.653,3.879,-0.848
H18,-0.148,3.733,0.087
C19,-0.456,-2.113,0.262
H20,-2.458,-1.962,0.901
H21,1.967,-1.129,3.166
C22,-1.930,-2.107,-0.043
H23,-2.229,-3.058,-0.470
C24,0.218,-0.757,0.363
N25,1.162,-1.251,2.566
H26,1.315,1.652,-0.369

Bonds of each atom but hydrogen, with their lengths:
C1: H4 1.095, C12 1.515, C16 1.520, H26 1.093
C2: H6 1.090, C12 1.505, H17 1.085, H18 1.090
O9: C12 1.213
O11: C19 1.214
C12: C1 1.515, C2 1.505, O9 1.213
C15: H8 1.095, H10 1.091, C24 1.520, N25 1.461
C16: C1 1.520, H5 1.092, H14 1.090, C24 1.537
C19: O11 1.214, C22 1.505, C24 1.518
C22: H3 1.089, C19 1.505, H20 1.091, H23 1.084
C24: H7 1.093, C15 1.520, C16 1.537, C19 1.518
N25: H13 1.012, C15 1.461, H21 1.011

Double bonds: O9=C12, O11=C19

SMILES: CC(=O)CC[C@H](CN)C(C)=O

Atoms in the order of the SMILES: C2, C12, O9, C1, C16, C24, C15, N25, C19, C22, O11

---

atom,x (Å),y (Å),z (Å)
O1,0.903,-0.444,0.491
H2,0.503,-0.697,-1.418
C3,-0.054,-0.400,-0.529
O4,0.183,-0.317,1.737
H5,-0.866,-1.089,-0.314
H6,-0.062,0.618,1.715
H7,0.027,1.462,-1.025
O8,-0.633,0.867,-0.660

Bonds of each atom but hydrogen, with their lengths:
O1: C3 1.399, O4 1.445
C3: O1 1.399, H2 1.090, H5 1.086, O8 1.399
O4: O1 1.445, H6 0.967
O8: C3 1.399, H7 0.961

SMILES: OCOO

Atoms in the order of the SMILES: O8, C3, O1, O4

---

atom,x (Å),y (Å),z (Å)
C1,1.848,-3.069,0.062
H2,-2.585,4.173,-1.832
C3,2.839,-0.787,0.033
C4,0.019,0.343,-0.181
C5,1.418,-1.517,1.951
H6,0.486,1.959,-1.140
H7,-1.828,0.168,-1.309
O8,-3.819,1.649,-0.801
O9,-2.146,0.056,0.724
H10,2.009,-3.172,-1.012
C11,-1.469,0.576,-0.361
H12,0.550,-2.097,2.264
H13,-4.016,4.212,-0.787
H14,0.438,-1.358,-1.357
H15,1.272,-0.489,2.283
H16,2.732,0.259,0.314
C17,-2.892,2.416,-0.697
H18,-3.084,0.112,0.515
H19,2.294,-1.909,2.471
H20,2.994,-0.823,-1.046
C21,1.617,-1.607,0.439
H22,0.992,-3.686,0.337
C23,-2.979,3.902,-0.854
H24,0.280,0.732,0.809
H25,3.730,-1.184,0.523
H26,2.727,-3.462,0.574
O27,-1.636,2.014,-0.435
H28,-0.494,-1.709,0.097
O29,0.734,1.033,-1.193
H30,-2.377,4.398,-0.098
C31,0.349,-1.135,-0.290

Bonds of each atom but hydrogen, with their lengths:
C1: H10 1.091, C21 1.527, H22 1.090, H26 1.091
C3: H16 1.088, H20 1.091, C21 1.527, H25 1.092
C4: C11 1.517, H24 1.095, O29 1.418, C31 1.518
C5: H12 1.090, H15 1.090, H19 1.092, C21 1.528
O8: C17 1.208
O9: C11 1.381, H18 0.963
C11: C4 1.517, H7 1.093, O9 1.381, O27 1.450
C17: O8 1.208, C23 1.497, O27 1.345
C21: C1 1.527, C3 1.527, C5 1.528, C31 1.537
C23: H2 1.089, H13 1.084, C17 1.497, H30 1.086
O27: C11 1.450, C17 1.345
O29: C4 1.418, H6 0.960
C31: C4 1.518, H14 1.094, C21 1.537, H28 1.091

Double bond: O8=C17

SMILES: CC(=O)O[C@H](O)[C@H](O)CC(C)(C)C

Atoms in the order of the SMILES: C23, C17, O8, O27, C11, O9, C4, O29, C31, C21, C1, C3, C5

---

atom,x (Å),y (Å),z (Å)
C1,-0.741,2.726,-0.453
H2,-0.037,-0.546,-0.972
C3,1.203,-0.328,1.572
H4,-2.563,3.708,-1.032
H5,2.086,1.889,-0.578
H6,-2.294,-0.461,-1.982
C7,1.368,1.509,0.147
H8,2.773,-4.519,0.648
H9,2.065,-2.241,-0.109
H10,0.677,-2.006,2.676
C11,-0.586,0.385,-0.993
H12,0.809,0.387,2.284
C13,-1.853,0.429,-1.557
C14,1.631,-2.636,0.802
H15,1.989,-4.224,2.284
O16,1.813,0.207,0.473
H17,-0.313,3.617,-0.016
C18,-2.563,1.629,-1.575
H19,1.408,2.152,1.031
C20,1.135,-1.645,1.767
C21,-0.022,1.531,-0.440
C22,2.042,-3.974,1.231
C23,-3.874,1.681,-2.156
N24,-4.932,1.727,-2.624
O25,0.781,-3.780,0.595
C26,-2.004,2.783,-1.021

Bonds of each atom but hydrogen, with their lengths:
C1: H17 1.081, C21 1.395, C26 1.386
C3: H12 1.083, O16 1.366, C20 1.333
C7: H5 1.089, O16 1.414, H19 1.094, C21 1.509
C11: H2 1.081, C13 1.388, C21 1.392
C13: H6 1.080, C11 1.388, C18 1.394
C14: H9 1.084, C20 1.469, C22 1.464, O25 1.440
O16: C3 1.366, C7 1.414
C18: C13 1.394, C23 1.435, C26 1.397
C20: C3 1.333, H10 1.080, C14 1.469
C21: C1 1.395, C7 1.509, C11 1.392
C22: H8 1.082, C14 1.464, H15 1.084, O25 1.426
C23: C18 1.435, N24 1.158
N24: C23 1.158
O25: C14 1.440, C22 1.426
C26: C1 1.386, H4 1.081, C18 1.397

Double bond: C3=C20
Triple bond: C23#N24
Aromatic bonds: C1:C21, C1:C26, C11:C13, C11:C21, C13:C18, C18:C26

SMILES: N#Cc1ccc(CO/C=C\[C@H]2CO2)cc1

Atoms in the order of the SMILES: N24, C23, C18, C13, C11, C21, C7, O16, C3, C20, C14, C22, O25, C1, C26

---

atom,x (Å),y (Å),z (Å)
H1,0.264,1.974,1.194
C2,1.139,1.217,-1.303
C3,2.368,1.147,-0.441
C4,-0.410,-3.117,-0.395
H5,0.331,-3.805,0.015
H6,-3.155,0.849,2.576
H7,-2.129,2.782,1.425
C8,-0.224,1.352,-0.743
C9,0.272,-2.007,-1.155
H10,1.271,1.698,-2.264
H11,-1.032,1.106,-1.428
H12,-2.019,-0.251,1.793
H13,2.460,-0.380,-2.044
H14,-2.638,1.600,0.232
C15,-1.928,1.779,1.042
H16,3.258,1.648,-0.790
C17,1.306,-1.213,-0.384
H18,-1.440,0.921,2.974
H19,-1.092,-3.652,-1.050
C20,-0.533,1.718,0.501
H21,2.082,-1.908,-0.049
C22,-2.151,0.765,2.162
O23,0.002,-1.763,-2.310
H24,0.825,-0.843,0.525
C25,1.900,-0.083,-1.169
H26,2.235,1.162,0.631
H27,-0.961,-2.698,0.448

Bonds of each atom but hydrogen, with their lengths:
C2: C3 1.503, C8 1.480, H10 1.083, C25 1.512
C3: C2 1.503, H16 1.079, C25 1.504, H26 1.080
C4: H5 1.091, C9 1.508, H19 1.086, H27 1.091
C8: C2 1.480, H11 1.087, C20 1.333
C9: C4 1.508, C17 1.515, O23 1.211
C15: H7 1.092, H14 1.092, C20 1.497, C22 1.527
C17: C9 1.515, H21 1.094, H24 1.093, C25 1.499
C20: H1 1.087, C8 1.333, C15 1.497
C22: H6 1.089, H12 1.089, C15 1.527, H18 1.091
O23: C9 1.211
C25: C2 1.512, C3 1.504, H13 1.080, C17 1.499

Double bonds: C8=C20, C9=O23

SMILES: CC/C=C/[C@H]1C[C@H]1CC(C)=O

Atoms in the order of the SMILES: C22, C15, C20, C8, C2, C3, C25, C17, C9, C4, O23

---

atom,x (Å),y (Å),z (Å)
H1,1.581,0.967,0.566
H2,0.592,-2.793,-0.694
H3,2.849,1.105,-2.005
C4,-2.960,-0.197,1.031
C5,-2.782,1.127,0.654
H6,-3.928,-0.548,1.367
C7,2.651,0.128,-1.557
H8,0.884,1.962,-0.725
H9,3.283,0.008,-0.671
H10,-1.348,2.545,-0.096
H11,1.862,-1.563,0.951
C12,-0.762,-0.723,0.595
C13,-0.497,0.594,0.189
H14,2.882,-0.651,-2.276
C15,0.879,0.962,-0.277
Si16,0.527,-2.097,0.602
N17,-1.985,-1.108,1.009
H18,0.120,-3.056,1.645
H19,-3.609,1.821,0.692
C20,-1.526,1.525,0.220
O21,1.287,-0.006,-1.221

Bonds of each atom but hydrogen, with their lengths:
C4: C5 1.388, H6 1.083, N17 1.335
C5: C4 1.388, H19 1.080, C20 1.387
C7: H3 1.093, H9 1.095, H14 1.085, O21 1.411
C12: C13 1.403, Si16 1.884, N17 1.347
C13: C12 1.403, C15 1.499, C20 1.388
C15: H1 1.097, H8 1.096, C13 1.499, O21 1.412
Si16: H2 1.473, H11 1.480, C12 1.884, H18 1.474
N17: C4 1.335, C12 1.347
C20: C5 1.387, H10 1.083, C13 1.388
O21: C7 1.411, C15 1.412

Aromatic bonds: C4:C5, C4:N17, C5:C20, C12:C13, C12:N17, C13:C20

SMILES: COCc1cccnc1[SiH3]

Atoms in the order of the SMILES: C7, O21, C15, C13, C20, C5, C4, N17, C12, Si16